Computed geometry (isolated molecules, Å, at the energy minimum):

O=C/C=C\C(=O)C[N+](=O)[O-], C5H5NO4

Rotational constants (GHz): 2.819, 0.681, 0.623

15
C5H5NO4
C 0.202 0.727 -0.402
H 1.649 1.467 -1.730
N -0.047 0.029 2.341
H 0.386 -1.333 -2.284
C 0.960 -0.429 -2.511
O 0.872 -0.771 2.415
C 0.949 0.670 -1.516
O -0.089 1.122 2.883
C -1.187 -0.358 1.468
O 1.604 -0.323 -3.532
H -1.460 -1.379 1.709
O -1.372 -1.024 -0.783
H 0.337 1.558 0.280
H -2.001 0.332 1.672
C -0.803 -0.289 -0.009

O=C/C=C/C(=O)C[SiH3], C5H8O2Si

Rotational constants (GHz): 2.543, 0.854, 0.679

16
C5H8O2Si
H -0.121 -1.187 1.305
H 1.551 -0.139 0.354
O -2.287 1.026 0.444
C 1.276 0.893 0.184
C -1.192 0.497 0.485
O 3.539 1.488 -0.155
C -1.035 -0.970 0.752
H -0.881 -3.406 -0.491
H -0.210 2.376 0.035
C 0.011 1.330 0.221
H -1.891 -1.295 1.343
Si -1.029 -1.982 -0.841
C 2.378 1.826 -0.106
H 0.105 -1.564 -1.688
H 2.079 2.874 -0.278
H -2.293 -1.767 -1.564

O=C/C=C\C(=O)Cc1ccncc1, C10H9NO2

Rotational constants (GHz): 1.935, 0.357, 0.346

22
C10H9NO2
H -3.247 -1.338 -1.889
H 2.025 -0.585 -0.504
C 1.087 -1.049 -0.197
C 0.237 0.098 -2.292
C -0.807 0.365 -3.171
O 0.691 1.848 4.761
H 0.917 0.035 3.907
H -1.505 -1.922 -0.229
H 0.621 2.746 2.392
H 1.212 0.536 -2.462
C 0.635 0.964 1.284
H 0.601 1.505 0.345
C 0.011 -0.740 -1.207
H -0.648 1.012 -4.023
C -1.270 -1.268 -1.058
O 0.388 -1.268 2.075
C 0.657 1.664 2.429
N -2.037 -0.135 -3.036
C 0.763 1.113 3.799
H 1.234 -2.123 -0.101
C 0.682 -0.520 1.167
C -2.246 -0.939 -1.989